## Geometry, computed (isolated molecules, Å, at the energy minimum)

### CS[C@H]1CN(C(C)(C)C)CCO1, C9H19NOS

Rotational constants (GHz): 1.606, 0.450, 0.392

31
CS[C@H]1CN(C(C)(C)C)CCO1 C9H19NOS
C -3.6775 1.0083 2.6459
S -3.0648 -0.3220 1.5978
C -1.5171 0.4349 1.0979
C -0.7136 -0.5636 0.2815
N 0.5435 0.0517 -0.1304
C 1.5026 -0.8824 -0.7697
C 2.8139 -0.1380 -1.0182
C 1.7984 -2.0244 0.2020
C 0.9900 -1.4645 -2.0910
C 0.2377 1.2428 -0.9144
C -0.5772 2.2016 -0.0728
O -1.7926 1.6039 0.3513
H -2.9937 1.1910 3.4723
H -4.6371 0.6858 3.0414
H -3.8097 1.9129 2.0603
H -0.9467 0.7083 1.9943
H -0.5163 -1.4305 0.9062
H -1.3316 -0.8781 -0.5733
H 3.5843 -0.8493 -1.3131
H 3.1361 0.3676 -0.1080
H 2.7305 0.5967 -1.8169
H 2.0490 -1.6279 1.1858
H 2.6454 -2.6014 -0.1672
H 0.9598 -2.7110 0.3031
H 0.0652 -2.0229 -1.9475
H 1.7298 -2.1489 -2.5067
H 0.8099 -0.6829 -2.8286
H 1.1597 1.7417 -1.2041
H -0.3317 1.0085 -1.8263
H 0.0097 2.5119 0.7990
H -0.8559 3.0804 -0.6505

### CS[C@H]1CN(C(C)=O)CCO1, C7H13NO2S

Rotational constants (GHz): 1.478, 0.757, 0.619

24
CS[C@H]1CN(C(C)=O)CCO1 C7H13NO2S
C 1.0472 -2.7701 1.5295
S 0.2062 -1.1782 1.4745
C -0.4076 -1.2720 -0.2362
C -1.2572 -0.0366 -0.5256
N -0.4147 1.1300 -0.6646
C -0.3629 2.1874 0.2032
C -1.4165 2.2449 1.2845
O 0.4853 3.0579 0.0977
C 0.6305 0.9613 -1.6594
C 1.4484 -0.2672 -1.3174
O 0.6149 -1.4205 -1.1939
H 1.7964 -2.8242 0.7445
H 0.3367 -3.5870 1.4237
H 1.5322 -2.8394 2.4996
H -1.0146 -2.1725 -0.3253
H -1.9953 0.1051 0.2569
H -1.7799 -0.2096 -1.4708
H -1.2882 1.4297 1.9962
H -1.2962 3.1902 1.8012
H -2.4221 2.1833 0.8708
H 1.2473 1.8551 -1.6565
H 0.1665 0.8379 -2.6413
H 2.1551 -0.5027 -2.1094
H 1.9882 -0.1026 -0.3820

### CS[C@H]1CN(C(F)(F)F)CCO1, C6H10F3NOS

Rotational constants (GHz): 1.709, 0.438, 0.383

22
CS[C@H]1CN(C(F)(F)F)CCO1 C6H10F3NOS
C 0.1471 3.1053 1.9129
S -1.0405 1.7640 1.7320
C -0.0540 0.6846 0.6985
C -0.7814 -0.6362 0.5232
N 0.0347 -1.4903 -0.3450
C -0.4523 -2.7990 -0.4507
F 0.3720 -3.5518 -1.1781
F -0.5785 -3.3571 0.7516
F -1.6670 -2.8904 -1.0408
C 0.2700 -0.8476 -1.6404
C 0.9603 0.4744 -1.3879
O 0.1691 1.3068 -0.5539
H -0.3202 3.8564 2.5442
H 0.3761 3.5363 0.9429
H 1.0557 2.7502 2.3942
H 0.9119 0.5035 1.1855
H -0.9043 -1.1193 1.4883
H -1.7668 -0.4441 0.0831
H 0.9068 -1.4882 -2.2455
H -0.6726 -0.6729 -2.1707
H 1.9363 0.2981 -0.9236
H 1.0976 1.0171 -2.3197

### CS[C@H]1CN(C2CC2)CCO1, C8H15NOS

Rotational constants (GHz): 1.779, 0.615, 0.526

26
CS[C@H]1CN(C2CC2)CCO1 C8H15NOS
C -1.8361 1.6885 3.0084
S -1.0854 1.6524 1.3704
C -1.3071 -0.1250 1.0536
C -1.0161 -0.4290 -0.4063
N 0.4040 -0.2741 -0.6726
C 0.7028 -0.4810 -2.0567
C 0.5265 0.6873 -2.9752
C 1.9092 0.2126 -2.6073
C 1.1550 -1.1785 0.1870
C 0.8571 -0.8514 1.6343
O -0.5373 -0.9443 1.9069
H -1.7634 2.7096 3.3739
H -2.8845 1.4004 2.9614
H -1.2993 1.0264 3.6829
H -2.3440 -0.3658 1.2853
H -1.3489 -1.4609 -0.6068
H -1.5777 0.2473 -1.0492
H 0.4718 -1.4683 -2.4578
H 0.1887 1.6050 -2.5181
H 0.1712 0.5007 -3.9766
H 2.4661 0.8246 -1.9144
H 2.4918 -0.2972 -3.3591
H 0.8922 -2.2294 -0.0171
H 2.2195 -1.0468 -0.0094
H 1.2068 0.1588 1.8595
H 1.3369 -1.5620 2.3029